A distorted molecule, calculated positions (Å), displacements from the relaxed shape (Å), forces (kJ/mol/Å, ±0.9) and work on the way back, half of force times distance (kJ/mol). Atoms in the order of the SMILES, hydrogens last

O[C@@H](F)CCc1ccccc1

atom x y z dx dy dz Fx Fy Fz work
O1 -1.817 -1.558 1.910 0.004 0.026 0.148 -57.2 54.1 -311.6 22.5
C2 -2.090 -0.753 0.447 -0.034 0.118 -0.153 9.0 -640.0 293.2 60.3
F3 -3.340 -1.166 0.103 0.039 -0.114 -0.109 42.9 103.6 -12.0 4.4
C4 -1.812 0.564 0.752 0.018 -0.029 -0.117 -287.9 547.5 265.3 26.0
C5 -0.378 0.838 1.185 0.004 -0.068 -0.070 74.6 226.7 390.5 21.2
C6 0.736 0.542 0.286 0.138 0.001 0.115 -461.2 585.8 -482.6 59.3
C7 1.337 -0.585 0.297 -0.043 0.024 0.029 507.4 -476.7 -138.8 18.6
C8 2.313 -0.938 -0.786 0.059 0.027 -0.031 -324.7 449.1 -33.8 3.0
C9 2.421 -0.011 -2.008 0.066 0.162 -0.116 -376.6 -433.2 1114.7 112.2
C10 1.585 0.986 -1.935 0.002 0.007 0.064 -130.0 281.0 -159.0 4.2
C11 0.691 1.334 -1.003 -0.021 0.003 -0.029 32.1 -120.0 461.9 7.2
H12 -1.903 -2.500 1.628 -0.035 0.021 0.067 6.4 103.3 33.7 -2.1
H13 -1.364 -1.257 -0.154 0.088 -0.012 0.074 18.9 -16.9 -75.3 1.9
H14 -2.624 0.862 1.763 -0.116 -0.025 0.093 237.8 -76.6 -280.6 25.9
H15 -2.191 1.272 -0.073 -0.081 0.131 -0.042 77.7 -98.5 97.2 11.6
H16 -0.310 1.962 1.558 -0.003 -0.010 0.088 -29.8 -192.5 -101.2 3.4
H17 -0.074 0.310 2.140 0.060 -0.061 -0.032 -114.0 24.3 -79.1 2.9
H18 1.178 -1.182 1.195 -0.125 0.045 0.041 40.3 -46.3 -35.5 4.3
H19 2.772 -1.837 -0.641 -0.082 0.023 0.022 153.3 -207.8 -20.9 8.9
H20 3.045 -0.414 -2.548 0.013 0.035 0.140 584.1 -250.7 -640.4 45.4
H21 1.636 1.600 -2.738 -0.025 -0.004 0.138 -13.5 209.8 -255.5 17.9
H22 0.112 2.253 -1.009 -0.003 0.023 0.052 10.3 -25.8 -30.2 1.1

Sum of the work: 460.2 kJ/mol. Energy above the relaxed shape: 502.8 kJ/mol